## Bonds broken and formed (computed, gas phase, 298.15 K, bond dissociation enthalpies in kcal/mol, machine-learned potential, ±0.6 kcal/mol)

COP(=O)(OC)OCC(O)CC(C)(C)C + N → COP(=O)(OC)OCN + CC(C)(C)CCO; broken C-C in COP(=O)(OC)OCC(O)CC(C)(C)C 89.5, N-H in N 107.2; formed C-N in COP(=O)(OC)OCN 93.1, C-H in CC(C)(C)CCO 93.8; ΔH 196.7 - 186.9 = 9.8 kcal/mol

COP(=O)(OC)OCC(O)CF + Cl → FCCl + COP(=O)(OC)OCCO; broken C-C in COP(=O)(OC)OCC(O)CF 84.8, Cl-H in Cl 103.0; formed C-Cl in FCCl 84.9, C-H in COP(=O)(OC)OCCO 91.6; ΔH 187.8 - 176.5 = 11.3 kcal/mol

CS(=O)(=O)CC(O)CC(N)=O + CCl → CO + CS(=O)(=O)CC(Cl)CC(N)=O; broken O-C in CS(=O)(=O)CC(O)CC(N)=O 95.8, C-Cl in CCl 83.6; formed O-C in CO 91.8, C-Cl in CS(=O)(=O)CC(Cl)CC(N)=O 79.8; ΔH 179.4 - 171.6 = 7.8 kcal/mol

CS(=O)(=O)CC(O)CC1CC1 + Cl → O=S(=O)(CCl)CC(O)CC1CC1 + [H][H]; broken C-H in CS(=O)(=O)CC(O)CC1CC1 104.5, Cl-H in Cl 103.0; formed C-Cl in O=S(=O)(CCl)CC(O)CC1CC1 81.4, H-H in [H][H] 104.1; ΔH 207.5 - 185.5 = 22.0 kcal/mol

CS(=O)(=O)CC(O)CCN + O → CS(=O)(=O)CC(O)CO + CN; broken C-C in CS(=O)(=O)CC(O)CCN 86.6, O-H in O 118.6; formed C-O in CS(=O)(=O)CC(O)CO 97.1, C-H in CN 92.7; ΔH 205.2 - 189.8 = 15.4 kcal/mol